**Calculated enthalpies of homolysis (isolated molecules, 298.15 K, from a machine-learned potential, ±0.5 kcal/mol)**

CCc1cc[nH]c1C

bond	radicals formed	enthalpy of homolysis (kcal/mol)
C-C	[CH3] (methyl radical) + [CH2]c1cc[nH]c1C	77.2
C-H	[CH2]c1[nH]ccc1CC + [H] (hydrogen atom)	85.9
C-H	C[CH]c1cc[nH]c1C + [H] (hydrogen atom)	87.9
N-H	CCC1=C(C)[N]C=C1 + [H] (hydrogen atom)	89.8
C-H	[CH2]Cc1cc[nH]c1C + [H] (hydrogen atom)	101.5
C-C	[CH2]C (ethyl radical) + Cc1[c]cc[nH]1	107.8
C-C	CCc1[c][nH]cc1 + [CH3] (methyl radical)	110.8
C-H	CCc1[c]c[nH]c1C + [H] (hydrogen atom)	119.0
C-H	CCc1c[c][nH]c1C + [H] (hydrogen atom)	119.4

CCc1ccnnc1

bond	radicals formed	enthalpy of homolysis (kcal/mol)
C-C	[CH3] (methyl radical) + [CH2]c1ccnnc1	78.4
C-H	C[CH]c1ccnnc1 + [H] (hydrogen atom)	87.9
C-C	[CH2]C (ethyl radical) + [c]1ccnnc1	101.9
C-H	[CH2]Cc1ccnnc1 + [H] (hydrogen atom)	102.0
C-H	CCc1[c]nncc1 + [H] (hydrogen atom)	108.0
C-H	CCc1c[c]nnc1 + [H] (hydrogen atom)	108.6
C-H	CCc1[c]cnnc1 + [H] (hydrogen atom)	111.2